A distorted molecule: computed positions (Å), displacements from the relaxed shape (Å), forces (eV/Å, ±0.009) and work on the way back, half of force times distance (eV); atoms in the order of the SMILES, hydrogens last

**O=C(CB(O)O)[C@@H](O)B(O)O**

19
positions, displacements, forces, work
O 1.399 1.450 0.492 -0.012 -0.040 0.005 0.949 0.521 0.380 0.015
C 0.389 1.021 -0.004 -0.003 0.003 -0.008 -1.650 -0.766 0.037 -0.001
C -0.932 0.912 0.798 -0.052 -0.014 0.022 1.527 0.658 -1.195 0.057
B -0.641 0.030 2.076 0.046 0.002 -0.012 -2.595 -1.238 1.014 0.067
O 0.469 0.120 2.820 0.015 0.019 0.012 -0.568 -0.739 0.304 0.009
O -1.672 -0.825 2.555 -0.015 -0.021 0.011 2.471 1.048 0.171 0.029
C 0.426 0.476 -1.413 -0.013 0.002 -0.014 0.948 -0.566 0.947 0.013
O 1.669 0.720 -2.024 -0.032 -0.012 -0.036 1.777 1.380 1.670 0.067
B 0.198 -1.104 -1.418 0.031 -0.002 0.029 -1.298 -0.229 -0.063 0.021
O 1.136 -1.919 -1.946 0.015 -0.017 0.019 0.114 0.377 0.070 0.002
O -1.017 -1.576 -0.949 -0.013 0.028 0.025 0.941 -2.160 -0.576 0.044
H -1.740 0.605 0.141 -0.041 0.024 -0.008 -0.022 -0.299 0.146 0.004
H -1.142 1.943 1.098 -0.032 0.009 -0.034 0.004 -0.048 0.262 0.005
H 1.097 0.679 2.396 0.007 -0.019 -0.005 0.906 0.768 -0.407 0.003
H -2.401 -0.850 1.966 0.010 0.006 0.008 -0.816 -0.013 -0.714 0.007
H -0.330 1.002 -1.927 0.024 0.016 0.032 -1.204 0.456 -0.839 0.024
H 2.220 1.207 -1.301 0.019 -0.010 0.014 -1.245 -1.125 -1.692 0.018
H 1.870 -1.366 -2.264 0.002 -0.008 -0.022 -0.220 -0.200 0.137 0.001
H -1.044 -2.582 -1.074 -0.002 -0.022 -0.016 -0.022 2.173 0.349 0.027

Sum of the work: 0.411 eV. Energy above the relaxed shape: 0.426 eV